Heats of reaction, computed (gas phase, 298.15 K, ±0.4 to 1.1 kcal/mol):

reaction: type; heat of reaction (kcal/mol); Gibbs energy of reaction (kcal/mol); log10 K
Oc1ncnc2c1CCCC2NCC1(F)CCCNC1 + chlorine, ClCl → Oc1ncnc2c1CCCC2NCC1(F)CCC(Cl)NC1 + hydrogen chloride, Cl: chlorination of a saturated carbon; -31.6; -30.8; 22.5
Oc1ncnc2c1CCCC2NCC1(F)CCCNC1 + chlorine, ClCl → Oc1ncnc2c1C(Cl)CCC2NCC1(F)CCCNC1 + hydrogen chloride, Cl: chlorination of a saturated carbon; -21.0; -20.0; 14.7
Oc1nnc[nH]1 + nitric acid, O[N+](=O)[O-] → O=[N+]([O-])c1nnc(O)[nH]1 + water, O: nitration of the aromatic ring with nitric acid; -23.0; -21.6; 15.9
Oc1nnc[nH]1 + chlorine, ClCl → Oc1nnc(Cl)[nH]1 + hydrogen chloride, Cl: chlorination of the aromatic ring; -25.9; -25.5; 18.7
Oc1nnnn1C(F)F + chlorine, ClCl → Oc1nnnn1C(F)(F)Cl + hydrogen chloride, Cl: chlorination of a saturated carbon; -22.4; -21.4; 15.7
SC(Nc1ccnnc1)C1CCCC1 + nitric acid, O[N+](=O)[O-] → O=[N+]([O-])c1nnccc1NC(S)C1CCCC1 + water, O: nitration of the aromatic ring with nitric acid; -27.8; -25.6; 18.8
SC(Nc1ccnnc1)C1CCCC1 + nitric acid, O[N+](=O)[O-] → O=[N+]([O-])c1cc(NC(S)C2CCCC2)cnn1 + water, O: nitration of the aromatic ring with nitric acid; -25.6; -24.6; 18.0
SC1(Cl)COc2conc2C1 + chlorine, ClCl → SC1(Cl)COc2conc2C1Cl + hydrogen chloride, Cl: chlorination of a saturated carbon; -25.3; -24.6; 18.0
SC1(Cl)COc2conc2C1 + chlorine, ClCl → SC1(Cl)Cc2nocc2OC1Cl + hydrogen chloride, Cl: chlorination of a saturated carbon; -29.8; -28.9; 21.2
SC12CCCCCC1CNCN2 + chlorine, ClCl → SC12CCCC(Cl)CC1CNCN2 + hydrogen chloride, Cl: chlorination of a saturated carbon; -30.9; -30.3; 22.2
SC12CCCCCC1CNCN2 + chlorine, ClCl → SC12CCCCC(Cl)C1CNCN2 + hydrogen chloride, Cl: chlorination of a saturated carbon; -27.2; -26.2; 19.2
SC12CCNC1NCS2 + chlorine, ClCl → SC12SCNC1NCC2Cl + hydrogen chloride, Cl: chlorination of a saturated carbon; -30.1; -29.4; 21.5
SC12CCNC1NCS2 + chlorine, ClCl → SC12CC(Cl)NC1NCS2 + hydrogen chloride, Cl: chlorination of a saturated carbon; -33.6; -33.6; 24.6
SC1C2CCC12 + hydrogen, [H][H] → CC1C(C)C1S: opening of the four-membered ring with hydrogen; -37.8; -30.8; 22.6
SC1C2CCC12 + hydrogen, [H][H] → CCC1CC1S: opening of the four-membered ring with hydrogen; -36.6; -29.6; 21.7